**Computed conformers (gas phase, atoms numbered as in the SMILES, hydrogens last, ±0.1 kcal/mol)**

CC[C@@H]1C[C@@H](CC)C(=O)O1

conformer: shape | ΔE (kcal/mol)
1: C1-C2-C3-C4 175°; C4-C5-C6-C7 -66° | 0.00
2: C1-C2-C3-C4 -74°; C4-C5-C6-C7 -66° | 0.36
3: C1-C2-C3-C4 180°; C4-C5-C6-C7 -178° | 0.43
4: C1-C2-C3-C4 54°; C4-C5-C6-C7 -66° | 0.52
5: C1-C2-C3-C4 -74°; C4-C5-C6-C7 59° | 0.83

CC[C@@H]1C[C@H](CC)C(=O)O1

1: C1-C2-C3-C4 -65°; C4-C5-C6-C7 66° | 0.00
2: C1-C2-C3-C4 -180°; C4-C5-C6-C7 -57° | 0.19
3: C1-C2-C3-C4 -180°; C4-C5-C6-C7 168° | 0.39
4: C1-C2-C3-C4 -65°; C4-C5-C6-C7 -57° | 0.41
5: C1-C2-C3-C4 -65°; C4-C5-C6-C7 168° | 0.61

C[C@@H](OC(=O)c1ccno1)P(C)C

1: C1-C2-O3-C4 -130°; C2-O3-C4-O5 3°; O3-C4-C6-C7 -177°; C1-C2-P11-C12 -170° | 0.00
2: C1-C2-O3-C4 -83°; C2-O3-C4-O5 0°; O3-C4-C6-C7 -177°; C1-C2-P11-C12 -72° | 0.02
3: C1-C2-O3-C4 -85°; C2-O3-C4-O5 -1°; O3-C4-C6-C7 0°; C1-C2-P11-C12 -175° | 1.01
4: C1-C2-O3-C4 -84°; C2-O3-C4-O5 1°; O3-C4-C6-C7 -178°; C1-C2-P11-C12 75° | 1.50